Bond strengths (computed, isolated molecules, 298.15 K, ±2 kJ/mol):

**NC=COC(F)(F)F**

bond	radicals formed	bond dissociation enthalpy (kJ/mol)
C-F	NC=CO[C](F)F + fluorine atom ([F])	535.5
C-H	NC=[C]OC(F)(F)F + hydrogen atom ([H])	482.8
C-O	[CH]=CN + [O]C(F)(F)F	464.4
C-H	N[C]=COC(F)(F)F + hydrogen atom ([H])	458.0
C-N	amino radical ([NH2]) + [CH]=COC(F)(F)F	441.9
N-H	[NH]C=COC(F)(F)F + hydrogen atom ([H])	368.3
C-O	NC=C[O] + F[C](F)F	279.5

**NC=Cc1ccc(C(F)(F)F)cc1**

bond	radicals formed	bond dissociation enthalpy (kJ/mol)
C-C	[CH]=CN + FC(F)(F)c1cc[c]cc1	497.9
C-F	NC=Cc1ccc([C](F)F)cc1 + fluorine atom ([F])	495.4
C-H	NC=Cc1c[c]c(C(F)(F)F)cc1 + hydrogen atom ([H])	475.9
C-C	NC=Cc1cc[c]cc1 + F[C](F)F	465.9
C-H	NC=Cc1[c]cc(C(F)(F)F)cc1 + hydrogen atom ([H])	460.9
C-H	NC=[C]c1ccc(C(F)(F)F)cc1 + hydrogen atom ([H])	446.5
C-H	N[C]=Cc1ccc(C(F)(F)F)cc1 + hydrogen atom ([H])	445.4
C-N	amino radical ([NH2]) + [CH]=Cc1ccc(C(F)(F)F)cc1	431.1
N-H	[NH]C=Cc1ccc(C(F)(F)F)cc1 + hydrogen atom ([H])	350.9

**NC=Cc1ccc(Cl)cc1**

bond	radicals formed	bond dissociation enthalpy (kJ/mol)
C-C	[CH]=CN + Clc1cc[c]cc1	497.4
C-H	NC=Cc1c[c]c(Cl)cc1 + hydrogen atom ([H])	477.2
C-H	NC=Cc1[c]cc(Cl)cc1 + hydrogen atom ([H])	468.6
C-H	N[C]=Cc1ccc(Cl)cc1 + hydrogen atom ([H])	445.6
C-H	NC=[C]c1ccc(Cl)cc1 + hydrogen atom ([H])	444.6
C-N	amino radical ([NH2]) + [CH]=Cc1ccc(Cl)cc1	429.4
C-Cl	NC=Cc1cc[c]cc1 + chlorine atom ([Cl])	407.2
N-H	[NH]C=Cc1ccc(Cl)cc1 + hydrogen atom ([H])	347.5

**NC=Cc1ccc(N)cc1**

bond	radicals formed	bond dissociation enthalpy (kJ/mol)
C-C	[CH]=CN + Nc1cc[c]cc1	496.5
C-H	NC=Cc1c[c]c(N)cc1 + hydrogen atom ([H])	471.9
C-H	NC=Cc1[c]cc(N)cc1 + hydrogen atom ([H])	459.7
C-H	N[C]=Cc1ccc(N)cc1 + hydrogen atom ([H])	445.9
C-H	NC=[C]c1ccc(N)cc1 + hydrogen atom ([H])	440.5
C-N	NC=Cc1cc[c]cc1 + amino radical ([NH2])	434.8
C-N	amino radical ([NH2]) + [CH]=Cc1ccc(N)cc1	426.3
N-H	[NH]c1ccc(C=CN)cc1 + hydrogen atom ([H])	364.6
N-H	[NH]C=Cc1ccc(N)cc1 + hydrogen atom ([H])	339.9

**NCC=CBr**

bond	radicals formed	bond dissociation enthalpy (kJ/mol)
C-H	NCC=[C]Br + hydrogen atom ([H])	452.9
C-H	NC[C]=CBr + hydrogen atom ([H])	444.5
N-H	[NH]CC=CBr + hydrogen atom ([H])	417.6
C-C	[CH2]N + [CH]=CBr	387.7
C-Br	[CH]=CCN + bromine atom ([Br])	336.8
C-H	N[CH]C=CBr + hydrogen atom ([H])	322.2
C-N	amino radical ([NH2]) + [CH2]C=CBr	290.9

**NCC=CC=O**

bond	radicals formed	bond dissociation enthalpy (kJ/mol)
C-H	NCC=[C]C=O + hydrogen atom ([H])	471.8
C-H	NC[C]=CC=O + hydrogen atom ([H])	454.4
N-H	[NH]CC=CC=O + hydrogen atom ([H])	421.3
C-C	[CH]=CCN + formyl radical ([CH]=O)	411.3
C-C	[CH2]N + [CH]=CC=O	400.2
C-H	NCC=C[C]=O + hydrogen atom ([H])	378.2
C-H	N[CH]C=CC=O + hydrogen atom ([H])	303.7
C-N	amino radical ([NH2]) + [CH2]C=CC=O	288.3